Computed conformers (isolated molecules, atoms numbered as in the SMILES, hydrogens last, machine-learned potential, ±0.1 kcal/mol)

CN(CN)C(=O)CCc1ccccc1:

| conformer | shape | ΔE (kcal/mol) |
| --- | --- | --- |
| 1 | C1-N2-C3-N4 74°; N2-C3-N4-H20 60°; C1-N2-C5-O6 4°; N2-C5-C7-C8 125°; C5-C7-C8-C9 -66° | 0.00 |
| 2 | C1-N2-C3-N4 -98°; N2-C3-N4-H20 58°; C1-N2-C5-O6 174°; N2-C5-C7-C8 157°; C5-C7-C8-C9 -72° | 1.57 |
| 3 | C1-N2-C3-N4 -89°; N2-C3-N4-H20 59°; C1-N2-C5-O6 -2°; N2-C5-C7-C8 110°; C5-C7-C8-C9 -65° | 1.59 |
| 4 | C1-N2-C3-N4 -100°; N2-C3-N4-H20 57°; C1-N2-C5-O6 172°; N2-C5-C7-C8 -157°; C5-C7-C8-C9 74° | 1.79 |
| 5 | C1-N2-C3-N4 -101°; N2-C3-N4-H20 57°; C1-N2-C5-O6 174°; N2-C5-C7-C8 -150°; C5-C7-C8-C9 71° | 1.81 |

C=C[C@H](O/C=C/C#CC)c1ccc(F)cc1:

| conformer | shape | ΔE (kcal/mol) |
| --- | --- | --- |
| 1 | C1-C2-C3-O4 131°; C2-C3-O4-C5 162°; C3-O4-C5-C6 5°; C2-C3-C10-C11 -96° | 0.00 |
| 2 | C1-C2-C3-O4 -124°; C2-C3-O4-C5 165°; C3-O4-C5-C6 4°; C2-C3-C10-C11 -88° | 0.25 |
| 3 | C1-C2-C3-O4 -132°; C2-C3-O4-C5 76°; C3-O4-C5-C6 0°; C2-C3-C10-C11 -81° | 0.99 |
| 4 | C1-C2-C3-O4 -123°; C2-C3-O4-C5 174°; C3-O4-C5-C6 175°; C2-C3-C10-C11 -94° | 1.23 |

C=C[C@H](O/C=C\C#CC)c1ccc(F)cc1:

| conformer | shape | ΔE (kcal/mol) |
| --- | --- | --- |
| 1 | C1-C2-C3-O4 1°; C2-C3-O4-C5 172°; C3-O4-C5-C6 178°; C2-C3-C10-C11 69° | 0.00 |
| 2 | C1-C2-C3-O4 133°; C2-C3-O4-C5 169°; C3-O4-C5-C6 177°; C2-C3-C10-C11 -100° | 0.10 |
| 3 | C1-C2-C3-O4 -124°; C2-C3-O4-C5 68°; C3-O4-C5-C6 179°; C2-C3-C10-C11 -65° | 0.13 |
| 4 | C1-C2-C3-O4 -124°; C2-C3-O4-C5 161°; C3-O4-C5-C6 0°; C2-C3-C10-C11 -77° | 0.46 |
| 5 | C1-C2-C3-O4 127°; C2-C3-O4-C5 160°; C3-O4-C5-C6 -4°; C2-C3-C10-C11 -87° | 0.63 |

CS[C@H]1NC[C@]2(OCC(C)(C)C)CCN[C@H](S(N)(=O)=O)[C@H]2S1:

| conformer | shape | ΔE (kcal/mol) |
| --- | --- | --- |
| 1 | C1-S2-C3-N4 -54°; C5-C6-O7-C8 169°; C6-O7-C8-C9 168°; O7-C8-C9-C10 177°; N15-C16-S17-N18 154° | 0.00 |
| 2 | C1-S2-C3-N4 -59°; C5-C6-O7-C8 -47°; C6-O7-C8-C9 -179°; O7-C8-C9-C10 179°; N15-C16-S17-N18 43°; S2 on C3 equatorial; O7 on C6 axial; C13 on C6 equatorial; C16 on C21 equatorial; C5 on C6 equatorial; O7 on C6 axial; S17 on C16 equatorial; S22 on C21 equatorial | 0.02 |
| 3 | C1-S2-C3-N4 -55°; C5-C6-O7-C8 171°; C6-O7-C8-C9 169°; O7-C8-C9-C10 -63°; N15-C16-S17-N18 47° | 3.04 |
| 4 | C1-S2-C3-N4 178°; C5-C6-O7-C8 -63°; C6-O7-C8-C9 158°; O7-C8-C9-C10 58°; N15-C16-S17-N18 54° | 3.32 |
| 5 | C1-S2-C3-N4 68°; C5-C6-O7-C8 76°; C6-O7-C8-C9 -169°; O7-C8-C9-C10 -59°; N15-C16-S17-N18 44°; S2 on C3 equatorial; O7 on C6 axial; C13 on C6 equatorial; C16 on C21 equatorial; C5 on C6 equatorial; O7 on C6 axial; S17 on C16 equatorial; S22 on C21 equatorial | 3.60 |

C=C[C@H](Cl)N/C=C\CC(C)=O:

| conformer | shape | ΔE (kcal/mol) |
| --- | --- | --- |
| 1 | C1-C2-C3-Cl4 133°; C2-C3-N5-C6 -170°; C3-N5-C6-C7 -168°; C6-C7-C8-C9 69°; C7-C8-C9-C10 87°; hydrogen bond N5-H···O11 2.01 Å | 0.00 |
| 2 | C1-C2-C3-Cl4 -110°; C2-C3-N5-C6 -174°; C3-N5-C6-C7 -167°; C6-C7-C8-C9 69°; C7-C8-C9-C10 87°; hydrogen bond N5-H···O11 2.03 Å | 0.31 |
| 3 | C1-C2-C3-Cl4 140°; C2-C3-N5-C6 64°; C3-N5-C6-C7 169°; C6-C7-C8-C9 -71°; C7-C8-C9-C10 -88°; hydrogen bond N5-H···O11 2.01 Å | 0.63 |
| 4 | C1-C2-C3-Cl4 2°; C2-C3-N5-C6 -168°; C3-N5-C6-C7 -167°; C6-C7-C8-C9 69°; C7-C8-C9-C10 87°; hydrogen bond N5-H···O11 2.05 Å | 0.74 |
| 5 | C1-C2-C3-Cl4 -5°; C2-C3-N5-C6 57°; C3-N5-C6-C7 165°; C6-C7-C8-C9 -69°; C7-C8-C9-C10 -86°; hydrogen bond N5-H···O11 2.03 Å | 0.87 |

C=C(C)c1cc(=O)[nH]c(=O)[nH]1:

| conformer | shape | ΔE (kcal/mol) |
| --- | --- | --- |
| 1 | C1-C2-C4-C5 -163° | 0.00 |
| 2 | C1-C2-C4-C5 -37° | 1.45 |